**Tautomeric equilibria (computed, isolated molecules, 298.15 K, ±0.3 kcal/mol)**

tautomer A: tautomer B; ΔH (A to B) (kcal/mol); ΔG (A to B) (kcal/mol)
NC(=O)CC(=O)Cl: NC(=O)C=C(O)Cl; 5.6; 6.5
NC(=O)CC(=O)Cl: N=C(O)CC(=O)Cl; 12.5; 12.8
NC(=O)CC(=O)Cl: NC(O)=CC(=O)Cl; 4.1; 5.0
NC(=O)CC(=O)Cl: N=C(O)C=C(O)Cl; 19.3; 20.8
NC(=O)c1cnccn1: N=C(O)c1cnccn1; 13.2; 13.5
O=C(O)c1nc(O)ns1: O=C(O)c1nc(=O)[nH]s1; 4.8; 4.3
C=CC1NC1C=O: C=CC1NC1=CO; 21.9; 21.5
Nc1ncns1: N=c1[nH]cns1; 9.9; 9.9
Nc1ncns1: N=c1nc[nH]s1; 19.7; 19.5